# Interaction energies of C[SiH2]CF and 2-pyridone (O=c1cccc[nH]1), Si···O (computed, gas phase, molecules kept rigid in the shapes that they have in contact, zero with the same shapes far apart, from a machine-learned potential, ±0.4 kJ/mol)

| distance (Å) | interaction energy (kJ/mol) |
| --- | --- |
| 3.16 | -20.8 |
| 3.36 | -31.1 |
| 3.56 | -33.6 |
| 3.76 | -32.1 |
| 3.96 | -28.7 |
| 4.26 | -22.9 |
| 4.56 | -17.7 |
| 5.06 | -11.4 |
| 5.56 | -7.4 |
| 6.56 | -3.6 |
| 7.56 | -1.9 |
| 9.56 | -0.8 |